Computed vibrations (gas phase, harmonic)

C#C/C=C/C=C/C=C\P(C)C, C10H13P:

Harmonic vibrations (cm^-1): 21, 50, 68, 90, 126, 169, 198, 203, 215, 223, 231, 274, 277, 374, 413, 430, 490, 554, 613, 628, 655, 689, 724, 738, 739, 829, 837, 890, 899, 926, 954, 969, 991, 1017, 1029, 1095, 1176, 1212, 1252, 1314, 1316, 1323, 1326, 1331, 1398, 1467, 1467, 1476, 1482, 1593, 1652, 1664, 2151, 3024, 3026, 3104, 3112, 3112, 3130, 3130, 3138, 3141, 3161, 3165, 3172, 3462
Zero-point energy: 121.7 kcal/mol
Entropy at 298.15 K (vibrations below 60 cm^-1 counted as 60): 487.7 J/(mol K)
Rotational constants (GHz): 2.821, 0.254, 0.248

C#C/C=C/C=C\C=C/P(C)C, C10H13P:

Harmonic vibrations (cm^-1): 19, 40, 62, 118, 121, 149, 185, 191, 208, 219, 230, 279, 333, 336, 425, 468, 516, 554, 614, 655, 682, 699, 723, 731, 735, 816, 833, 869, 891, 924, 962, 969, 995, 1016, 1020, 1028, 1146, 1222, 1266, 1289, 1315, 1326, 1330, 1379, 1450, 1467, 1467, 1477, 1482, 1583, 1644, 1661, 2152, 3024, 3026, 3103, 3112, 3113, 3130, 3130, 3154, 3160, 3162, 3182, 3191, 3462
Zero-point energy: 121.8 kcal/mol
Entropy at 298.15 K (vibrations below 60 cm^-1 counted as 60): 486.3 J/(mol K)
Rotational constants (GHz): 3.401, 0.257, 0.254

C#C/C=C/C=C\C=C\P(C)C, C10H13P:

Harmonic vibrations (cm^-1): 23, 49, 73, 108, 122, 151, 180, 188, 199, 212, 259, 288, 297, 334, 397, 400, 511, 530, 616, 641, 656, 688, 722, 762, 812, 826, 846, 868, 893, 928, 958, 968, 992, 1017, 1027, 1041, 1162, 1219, 1267, 1287, 1314, 1314, 1329, 1349, 1440, 1467, 1467, 1476, 1482, 1594, 1650, 1662, 2152, 3024, 3027, 3091, 3112, 3112, 3130, 3130, 3150, 3162, 3163, 3171, 3192, 3463
Zero-point energy: 121.7 kcal/mol
Entropy at 298.15 K (vibrations below 60 cm^-1 counted as 60): 489.1 J/(mol K)
Rotational constants (GHz): 2.160, 0.271, 0.257

C=CC/C=C\SC(C=C)C=C, C10H14S:

Harmonic vibrations (cm^-1): 20, 29, 61, 70, 84, 96, 151, 189, 245, 259, 288, 316, 390, 428, 476, 528, 546, 598, 643, 692, 730, 779, 820, 908, 912, 932, 941, 947, 956, 963, 998, 1017, 1021, 1026, 1029, 1067, 1130, 1178, 1214, 1221, 1271, 1305, 1308, 1322, 1324, 1329, 1374, 1452, 1457, 1463, 1486, 1652, 1685, 1688, 1691, 3027, 3048, 3082, 3139, 3142, 3151, 3153, 3156, 3162, 3165, 3176, 3234, 3237, 3246
Zero-point energy: 131.3 kcal/mol
Entropy at 298.15 K (vibrations below 60 cm^-1 counted as 60): 485.1 J/(mol K)
Rotational constants (GHz): 2.122, 0.394, 0.355

COP(=O)(Cc1cccs1)OC, C7H11O3PS:

Harmonic vibrations (cm^-1): 40, 47, 68, 79, 102, 109, 134, 169, 217, 238, 243, 287, 311, 403, 470, 489, 540, 573, 604, 702, 717, 739, 759, 819, 846, 856, 868, 882, 921, 1055, 1084, 1092, 1104, 1118, 1190, 1193, 1194, 1216, 1216, 1265, 1293, 1299, 1393, 1452, 1476, 1480, 1483, 1509, 1509, 1516, 1518, 1575, 3054, 3056, 3063, 3122, 3140, 3142, 3162, 3171, 3214, 3227, 3256
Zero-point energy: 111.6 kcal/mol
Entropy at 298.15 K (vibrations below 60 cm^-1 counted as 60): 491.2 J/(mol K)
Rotational constants (GHz): 1.620, 0.444, 0.439